Computed isomers (isolated molecules, 298.15 K)

C5H10O2 (±0.007 eV):

| isomer | enthalpy above the lowest of these (eV) |
| --- | --- |
| C=C[C@@H](O)[C@@H](C)O | 0.000 |
| C=C[C@@H](O)[C@H](C)O | 0.010 |

C7H9NOS (±0.009 eV):

| isomer | enthalpy above the lowest of these (eV) |
| --- | --- |
| CS/C=C/C(=O)CCC#N | 0.000 |
| CS/C=C\C(=O)CCC#N | 0.081 |

C11H19NO2 (±0.01 eV):

| isomer | enthalpy above the lowest of these (eV) |
| --- | --- |
| O=[N+]([O-])[C@@H]1CCCC[C@@H]2CCCC[C@H]21 | 0.000 |
| O=[N+]([O-])[C@@H]1CCCC[C@H]2CCCC[C@@H]21 | 0.031 |
| O=[N+]([O-])[C@@H]1CCCC[C@H]2CCCC[C@H]21 | 0.034 |
| O=[N+]([O-])[C@@H]1CCCC[C@@H]2CCCC[C@@H]21 | 0.111 |

C12H12O (±0.01 eV):

| isomer | enthalpy above the lowest of these (eV) |
| --- | --- |
| CC(=O)/C=C/C=C/c1ccccc1 | 0.000 |
| CC(=O)/C=C\C=C\c1ccccc1 | 0.062 |
| CC(=O)/C=C/C=C\c1ccccc1 | 0.106 |
| CC(=O)/C=C\C=C/c1ccccc1 | 0.203 |

C11H19NO4S (±0.03 eV):

| isomer | enthalpy above the lowest of these (eV) |
| --- | --- |
| CC(=O)N[C@@H]1CC[C@H](S(C)(=O)=O)[C@@H](C(C)=O)C1 | 0.000 |
| CCO[C@@H]1COC[C@@H](OC(=O)NC[C@H]2CS2)C1 | 1.352 |

C15H22O3 (±0.03 eV):

| isomer | enthalpy above the lowest of these (eV) |
| --- | --- |
| COc1ccc(CC(=O)C[C@@H](O)C(C)(C)C)cc1 | 0.000 |
| COc1ccc([C@@H](O)CC(=O)CC(C)(C)C)cc1 | 0.039 |

C9H15NO4 (±0.03 eV):

| isomer | enthalpy above the lowest of these (eV) |
| --- | --- |
| CC(=O)CC[C@@H](NC(C)=O)OC(C)=O | 0.000 |
| CC(=O)CCC(=O)N(C)COC(C)=O | 0.471 |
| CO[C@@H]1CCNC[C@H]1C(=O)OCC=O | 1.896 |

C6H7F2NO2 (±0.009 eV):

| isomer | enthalpy above the lowest of these (eV) |
| --- | --- |
| O=C1N[C@@H](C(F)F)[C@H]1[C@@H]1CO1 | 0.000 |
| O=C1N[C@@H](C(F)F)[C@@H]1[C@H]1CO1 | 0.009 |
| O=C1N[C@@H](C(F)F)[C@@H]1[C@@H]1CO1 | 0.069 |
| O=C1N[C@@H](C(F)F)[C@H]1[C@H]1CO1 | 0.115 |